A distorted molecule: calculated positions (Å) and forces (eV/Å, ±0.009); atoms in the order of the SMILES, hydrogens last

# C#C[C@H](/C=C/CCO)OC=C

Energy above the relaxed shape: 8.362 eV

atom x y z Fx Fy Fz
C1 0.907 -1.150 -2.360 -0.430 -6.613 -9.097
C2 0.951 -0.388 -1.504 0.850 4.781 8.135
C3 1.131 0.380 -0.208 -5.424 3.321 -2.371
C4 -0.189 0.620 0.683 -3.303 -18.567 -23.455
C5 -1.355 -0.138 0.171 2.351 4.230 2.440
C6 -2.655 0.019 0.978 3.981 -3.293 1.940
C7 -2.848 -1.400 1.636 5.107 -1.465 -1.183
O8 -1.687 -1.806 2.668 -1.969 1.217 -2.440
O9 1.305 1.928 -0.803 -1.828 -4.796 2.923
C10 2.576 2.002 -1.077 -13.671 17.272 0.993
C11 3.452 1.313 -1.239 20.401 -15.080 -2.426
H12 0.876 -1.811 -3.372 0.058 2.087 3.355
H13 1.873 0.086 0.449 2.104 -0.273 0.542
H14 -0.141 1.106 1.323 1.118 13.868 18.527
H15 -1.332 -0.704 -0.774 0.214 0.309 0.764
H16 -3.532 0.210 0.507 -2.324 0.882 -1.873
H17 -2.452 0.712 1.788 -0.299 0.170 -0.002
H18 -2.844 -2.290 0.912 -0.021 1.608 0.601
H19 -3.683 -1.466 2.172 -3.237 -0.124 2.424
H20 -0.907 -1.798 2.086 -0.346 0.030 0.401
H21 2.647 3.138 -1.235 0.761 -1.313 -0.170
H22 4.585 1.626 -1.514 -3.083 -0.071 0.563
H23 3.592 0.188 -0.997 -1.009 1.821 -0.591